Computed enthalpies of isomers (gas phase, 298.15 K)

**C6H13P (±0.007 eV)**

| isomer | relative enthalpy (eV) |
| --- | --- |
| C[C@H]1C[C@@H]1P(C)C | 0.000 |
| C[C@H]1C[C@H]1P(C)C | 0.044 |

**C12H12N2 (±0.03 eV)**

| isomer | relative enthalpy (eV) |
| --- | --- |
| N#CCCC=C=Cc1ccc(N)cc1 | 0.400 |
| C#CC/N=C/C=C/c1ccc(N)cc1 | 1.478 |
| N#CC/C=C/C=N/Cc1ccccc1 | 0.189 |
| N#Cc1ccc(/C=C/C=C/CN)cc1 | 0.000 |

**C11H17N5O2S (±0.013 eV)**

| isomer | relative enthalpy (eV) |
| --- | --- |
| CCCN(CS)/C(=N\O)c1cncnc1NC(C)=O | 0.105 |
| CCCN(CS)/C(=N/O)c1cncnc1NC(C)=O | 0.000 |

**C5H9ClSi (±0.007 eV)**

| isomer | relative enthalpy (eV) |
| --- | --- |
| [SiH3]/C(=C/Cl)C1CC1 | 0.000 |
| [SiH3]/C(=C\Cl)C1CC1 | 0.079 |